# Reaction thermochemistry (calculated, gas phase, 298.15 K, ±0.5 to 1 kcal/mol)

{"reaction": "O=C(CCl)Nc1cc(Cl)[nH]n1 + hydrogen chloride, Cl → CC(=O)Nc1cc(Cl)[nH]n1 + chlorine, ClCl", "type": "reverse of the chlorination of a saturated carbon", "reaction_enthalpy_kcal_per_mol": 26.4, "delta_g_kcal_per_mol": 25.2}
{"reaction": "CC(=O)Nc1n[nH]c(Cl)c1[N+](=O)[O-] + water, O → CC(=O)Nc1cc(Cl)[nH]n1 + nitric acid, O[N+](=O)[O-]", "type": "reverse of the nitration of the aromatic ring with nitric acid", "reaction_enthalpy_kcal_per_mol": 22.9, "delta_g_kcal_per_mol": 20.5}
{"reaction": "CC(=O)Nc1n[nH]c(Cl)c1Cl + hydrogen chloride, Cl → CC(=O)Nc1cc(Cl)[nH]n1 + chlorine, ClCl", "type": "reverse of the chlorination of the aromatic ring", "reaction_enthalpy_kcal_per_mol": 22.2, "delta_g_kcal_per_mol": 21.2}
{"reaction": "acetic acid, CC(=O)O + Nc1cc(Cl)[nH]n1 → CC(=O)Nc1cc(Cl)[nH]n1 + water, O", "type": "reverse of the hydrolysis of the C(=O)-N bond", "reaction_enthalpy_kcal_per_mol": -2.9, "delta_g_kcal_per_mol": -1.6}
{"reaction": "ethane, CC + O=CNc1cc(Cl)[nH]n1 → CC(=O)Nc1cc(Cl)[nH]n1 + methane, C", "type": "reverse of the exchange of groups with methane", "reaction_enthalpy_kcal_per_mol": -10.9, "delta_g_kcal_per_mol": -10.3}
{"reaction": "CN(C)C(O)CCO → CN(C)C(O)CC=O + hydrogen, [H][H]", "type": "reverse of the hydrogenation of the C=O bond", "reaction_enthalpy_kcal_per_mol": 18.2, "delta_g_kcal_per_mol": 9.0}
{"reaction": "CN(C)C=CC=O + water, O → CN(C)C(O)CC=O", "type": "reverse of the loss of water", "reaction_enthalpy_kcal_per_mol": -3.0, "delta_g_kcal_per_mol": 8.9}
{"reaction": "CC(O)N(C)C + acetaldehyde, CC=O → CN(C)C(O)CC=O + methane, C", "type": "reverse of the exchange of groups with methane", "reaction_enthalpy_kcal_per_mol": -3.3, "delta_g_kcal_per_mol": -1.1}
{"reaction": "CN(CCl)C(O)CC=O + hydrogen chloride, Cl → CN(C)C(O)CC=O + chlorine, ClCl", "type": "reverse of the chlorination of a saturated carbon", "reaction_enthalpy_kcal_per_mol": 33.1, "delta_g_kcal_per_mol": 33.2}
{"reaction": "CN(C)C(O)CC=NO + water, O → CN(C)C(O)CC=O + hydroxylamine, NO", "type": "reverse of the oxime formation", "reaction_enthalpy_kcal_per_mol": 12.4, "delta_g_kcal_per_mol": 11.0}
{"reaction": "CN(C)C(=O)CC=O + hydrogen, [H][H] → CN(C)C(O)CC=O", "type": "reverse of the loss of hydrogen from the alcohol", "reaction_enthalpy_kcal_per_mol": -3.3, "delta_g_kcal_per_mol": 6.9}
{"reaction": "CN=CCC(O)N(C)C + water, O → CN(C)C(O)CC=O + methylamine, CN", "type": "reverse of the imine formation with methylamine", "reaction_enthalpy_kcal_per_mol": 3.8, "delta_g_kcal_per_mol": 2.8}
{"reaction": "COC(O)CC(O)N(C)C → CN(C)C(O)CC=O + methanol, CO", "type": "reverse of the addition of methanol to the carbonyl group", "reaction_enthalpy_kcal_per_mol": 12.8, "delta_g_kcal_per_mol": -0.2}
{"reaction": "CCCCCCP(=O)(O)O → CCCC=CCP(=O)(O)O + hydrogen, [H][H]", "type": "reverse of the hydrogenation of the C=C bond", "reaction_enthalpy_kcal_per_mol": 27.3, "delta_g_kcal_per_mol": 19.2}
{"reaction": "ethane, CC + CCC=CCP(=O)(O)O → CCCC=CCP(=O)(O)O + methane, C", "type": "reverse of the exchange of groups with methane", "reaction_enthalpy_kcal_per_mol": -3.0, "delta_g_kcal_per_mol": -1.9}
{"reaction": "CCCC(Br)C(Br)CP(=O)(O)O → CCCC=CCP(=O)(O)O + bromine, BrBr", "type": "reverse of the addition of bromine to the C=C bond", "reaction_enthalpy_kcal_per_mol": 27.4, "delta_g_kcal_per_mol": 15.1}
{"reaction": "CC(Cl)CC=CCP(=O)(O)O + hydrogen chloride, Cl → CCCC=CCP(=O)(O)O + chlorine, ClCl", "type": "reverse of the chlorination of a saturated carbon", "reaction_enthalpy_kcal_per_mol": 32.8, "delta_g_kcal_per_mol": 30.7}
{"reaction": "CCC(Cl)C=CCP(=O)(O)O + hydrogen chloride, Cl → CCCC=CCP(=O)(O)O + chlorine, ClCl", "type": "reverse of the chlorination of a saturated carbon", "reaction_enthalpy_kcal_per_mol": 30.3, "delta_g_kcal_per_mol": 29.1}
{"reaction": "CCCC(Cl)CCP(=O)(O)O → CCCC=CCP(=O)(O)O + hydrogen chloride, Cl", "type": "reverse of the addition of hydrogen chloride to the C=C bond", "reaction_enthalpy_kcal_per_mol": 15.2, "delta_g_kcal_per_mol": 3.8}
{"reaction": "CCCC1CC=CCC1CP(=O)(O)O → CCCC=CCP(=O)(O)O + 1,3-butadiene, C=CC=C", "type": "reverse of the Diels-Alder reaction with 1,3-butadiene", "reaction_enthalpy_kcal_per_mol": 37.2, "delta_g_kcal_per_mol": 21.6}
{"reaction": "NC(=O)c1onnc1OCCl + hydrogen chloride, Cl → COc1nnoc1C(N)=O + chlorine, ClCl", "type": "reverse of the chlorination of a saturated carbon", "reaction_enthalpy_kcal_per_mol": 28.9, "delta_g_kcal_per_mol": 27.7}
{"reaction": "COc1nnoc1C + formamide, NC=O → COc1nnoc1C(N)=O + methane, C", "type": "reverse of the exchange of groups with methane", "reaction_enthalpy_kcal_per_mol": -4.0, "delta_g_kcal_per_mol": -1.3}
{"reaction": "COc1nnoc1C(=O)O + ammonia, N → COc1nnoc1C(N)=O + water, O", "type": "reverse of the hydrolysis of the C(=O)-N bond", "reaction_enthalpy_kcal_per_mol": -4.2, "delta_g_kcal_per_mol": -4.5}
{"reaction": "CN(C)CC=O + Cc1cccc(S(C)(=O)=O)c1 → CN(C)CC(=O)c1cccc(S(C)(=O)=O)c1 + methane, C", "type": "reverse of the exchange of groups with methane", "reaction_enthalpy_kcal_per_mol": -9.8, "delta_g_kcal_per_mol": -6.1}
{"reaction": "COC(O)(CN(C)C)c1cccc(S(C)(=O)=O)c1 → CN(C)CC(=O)c1cccc(S(C)(=O)=O)c1 + methanol, CO", "type": "reverse of the addition of methanol to the carbonyl group", "reaction_enthalpy_kcal_per_mol": 11.8, "delta_g_kcal_per_mol": -1.7}
{"reaction": "CCN(C)C + CS(=O)(=O)c1cccc(C=O)c1 → CN(C)CC(=O)c1cccc(S(C)(=O)=O)c1 + methane, C", "type": "reverse of the exchange of groups with methane", "reaction_enthalpy_kcal_per_mol": -8.6, "delta_g_kcal_per_mol": -5.9}
{"reaction": "CN(C)CC(O)c1cccc(S(C)(=O)=O)c1 → CN(C)CC(=O)c1cccc(S(C)(=O)=O)c1 + hydrogen, [H][H]", "type": "reverse of the hydrogenation of the C=O bond", "reaction_enthalpy_kcal_per_mol": 16.8, "delta_g_kcal_per_mol": 7.8}
{"reaction": "CN(C)CC(=NO)c1cccc(S(C)(=O)=O)c1 + water, O → CN(C)CC(=O)c1cccc(S(C)(=O)=O)c1 + hydroxylamine, NO", "type": "reverse of the oxime formation", "reaction_enthalpy_kcal_per_mol": 10.4, "delta_g_kcal_per_mol": 8.5}
{"reaction": "CN(C)CC(=O)c1cc([N+](=O)[O-])cc(S(C)(=O)=O)c1 + water, O → CN(C)CC(=O)c1cccc(S(C)(=O)=O)c1 + nitric acid, O[N+](=O)[O-]", "type": "reverse of the nitration of the aromatic ring with nitric acid", "reaction_enthalpy_kcal_per_mol": 27.4, "delta_g_kcal_per_mol": 25.9}
{"reaction": "CN(C)C(Cl)C(=O)c1cccc(S(C)(=O)=O)c1 + hydrogen chloride, Cl → CN(C)CC(=O)c1cccc(S(C)(=O)=O)c1 + chlorine, ClCl", "type": "reverse of the chlorination of a saturated carbon", "reaction_enthalpy_kcal_per_mol": 31.4, "delta_g_kcal_per_mol": 30.7}
{"reaction": "CN(C)CC(O)(O)c1cccc(S(C)(=O)=O)c1 → CN(C)CC(=O)c1cccc(S(C)(=O)=O)c1 + water, O", "type": "reverse of the hydration of the carbonyl group", "reaction_enthalpy_kcal_per_mol": 7.3, "delta_g_kcal_per_mol": -4.7}
{"reaction": "OB(O)c1nncnc1Cl + hydrogen chloride, Cl → OB(O)c1cncnn1 + chlorine, ClCl", "type": "reverse of the chlorination of the aromatic ring", "reaction_enthalpy_kcal_per_mol": 28.5, "delta_g_kcal_per_mol": 28.1}
{"reaction": "O=[N+]([O-])c1ncnnc1B(O)O + water, O → OB(O)c1cncnn1 + nitric acid, O[N+](=O)[O-]", "type": "reverse of the nitration of the aromatic ring with nitric acid", "reaction_enthalpy_kcal_per_mol": 29.1, "delta_g_kcal_per_mol": 27.6}
{"reaction": "OB(O)c1cnc(Cl)nn1 + hydrogen chloride, Cl → OB(O)c1cncnn1 + chlorine, ClCl", "type": "reverse of the chlorination of the aromatic ring", "reaction_enthalpy_kcal_per_mol": 35.9, "delta_g_kcal_per_mol": 35.1}
{"reaction": "O=[N+]([O-])c1ncc(B(O)O)nn1 + water, O → OB(O)c1cncnn1 + nitric acid, O[N+](=O)[O-]", "type": "reverse of the nitration of the aromatic ring with nitric acid", "reaction_enthalpy_kcal_per_mol": 21.9, "delta_g_kcal_per_mol": 20.7}
{"reaction": "CC(N)O + COCOC=O → COCOC(=O)C(N)O + methane, C", "type": "reverse of the exchange of groups with methane", "reaction_enthalpy_kcal_per_mol": -7.6, "delta_g_kcal_per_mol": -5.3}
{"reaction": "COCO + NC(O)C(=O)O → COCOC(=O)C(N)O + water, O", "type": "reverse of the hydrolysis of the C(=O)-O bond", "reaction_enthalpy_kcal_per_mol": -0.7, "delta_g_kcal_per_mol": 0.2}
{"reaction": "COC(Cl)OC(=O)C(N)O + hydrogen chloride, Cl → COCOC(=O)C(N)O + chlorine, ClCl", "type": "reverse of the chlorination of a saturated carbon", "reaction_enthalpy_kcal_per_mol": 28.6, "delta_g_kcal_per_mol": 28.4}
{"reaction": "NC(O)C(=O)OCOCCl + hydrogen chloride, Cl → COCOC(=O)C(N)O + chlorine, ClCl", "type": "reverse of the chlorination of a saturated carbon", "reaction_enthalpy_kcal_per_mol": 29.6, "delta_g_kcal_per_mol": 28.9}
{"reaction": "COCOC(=O)C(N)=O + hydrogen, [H][H] → COCOC(=O)C(N)O", "type": "reverse of the loss of hydrogen from the alcohol", "reaction_enthalpy_kcal_per_mol": -5.0, "delta_g_kcal_per_mol": 4.0}
{"reaction": "COCOC(C)=O + NCO → COCOC(=O)C(N)O + methane, C", "type": "reverse of the exchange of groups with methane", "reaction_enthalpy_kcal_per_mol": -4.9, "delta_g_kcal_per_mol": -1.7}
{"reaction": "ethane, CC + CS(=O)(=O)C1CCN(C=O)CC1 → CC(=O)N1CCC(S(C)(=O)=O)CC1 + methane, C", "type": "reverse of the exchange of groups with methane", "reaction_enthalpy_kcal_per_mol": -6.8, "delta_g_kcal_per_mol": -5.8}
{"reaction": "CC(=O)N1CCC(S(=O)(=O)CCl)CC1 + hydrogen chloride, Cl → CC(=O)N1CCC(S(C)(=O)=O)CC1 + chlorine, ClCl", "type": "reverse of the chlorination of a saturated carbon", "reaction_enthalpy_kcal_per_mol": 23.4, "delta_g_kcal_per_mol": 22.6}
{"reaction": "CC(=O)N1CCC(Cl)(S(C)(=O)=O)CC1 + hydrogen chloride, Cl → CC(=O)N1CCC(S(C)(=O)=O)CC1 + chlorine, ClCl", "type": "reverse of the chlorination of a saturated carbon", "reaction_enthalpy_kcal_per_mol": 28.9, "delta_g_kcal_per_mol": 27.8}
{"reaction": "COCOC(=O)C(N)O + hydrogen chloride, Cl → COCOC(=O)C(N)Cl + water, O", "type": "reverse of the exchange of chlorine for hydroxyl", "reaction_enthalpy_kcal_per_mol": -1.7, "delta_g_kcal_per_mol": -2.4}
{"reaction": "COCOC(=O)C(N)(Cl)Cl + hydrogen chloride, Cl → COCOC(=O)C(N)Cl + chlorine, ClCl", "type": "reverse of the chlorination of a saturated carbon", "reaction_enthalpy_kcal_per_mol": 24.1, "delta_g_kcal_per_mol": 23.2}
{"reaction": "CC(N)Cl + COCOC=O → COCOC(=O)C(N)Cl + methane, C", "type": "reverse of the exchange of groups with methane", "reaction_enthalpy_kcal_per_mol": -4.7, "delta_g_kcal_per_mol": -2.5}
{"reaction": "COCOC(C)=O + NCCl → COCOC(=O)C(N)Cl + methane, C", "type": "reverse of the exchange of groups with methane", "reaction_enthalpy_kcal_per_mol": -1.4, "delta_g_kcal_per_mol": 1.6}
{"reaction": "COCO + NC(Cl)C(=O)O → COCOC(=O)C(N)Cl + water, O", "type": "reverse of the hydrolysis of the C(=O)-O bond", "reaction_enthalpy_kcal_per_mol": -1.6, "delta_g_kcal_per_mol": -0.4}
{"reaction": "COC(Cl)OC(=O)C(N)Cl + hydrogen chloride, Cl → COCOC(=O)C(N)Cl + chlorine, ClCl", "type": "reverse of the chlorination of a saturated carbon", "reaction_enthalpy_kcal_per_mol": 29.1, "delta_g_kcal_per_mol": 28.3}
{"reaction": "CCOC(F)(F)F + O=CNO → O=C(COC(F)(F)F)NO + methane, C", "type": "reverse of the exchange of groups with methane", "reaction_enthalpy_kcal_per_mol": -5.1, "delta_g_kcal_per_mol": -2.9}
{"reaction": "hydroxylamine, NO + O=C(O)COC(F)(F)F → O=C(COC(F)(F)F)NO + water, O", "type": "reverse of the hydrolysis of the C(=O)-N bond", "reaction_enthalpy_kcal_per_mol": -5.1, "delta_g_kcal_per_mol": -3.8}
{"reaction": "O=C(NO)C(Cl)OC(F)(F)F + hydrogen chloride, Cl → O=C(COC(F)(F)F)NO + chlorine, ClCl", "type": "reverse of the chlorination of a saturated carbon", "reaction_enthalpy_kcal_per_mol": 24.2, "delta_g_kcal_per_mol": 23.5}
{"reaction": "CC(=O)NO + COC(F)(F)F → O=C(COC(F)(F)F)NO + methane, C", "type": "reverse of the exchange of groups with methane", "reaction_enthalpy_kcal_per_mol": -1.0, "delta_g_kcal_per_mol": 1.5}
{"reaction": "O=C=NC(F)Cl + hydrogen chloride, Cl → O=C=NCF + chlorine, ClCl", "type": "reverse of the chlorination of a saturated carbon", "reaction_enthalpy_kcal_per_mol": 28.9, "delta_g_kcal_per_mol": 27.9}
{"reaction": "O=[N+]([O-])c1cc2c(Br)c[nH]c2cc1Cl + water, O → Clc1ccc2c(Br)c[nH]c2c1 + nitric acid, O[N+](=O)[O-]", "type": "reverse of the nitration of the aromatic ring with nitric acid", "reaction_enthalpy_kcal_per_mol": 23.5, "delta_g_kcal_per_mol": 22.1}
{"reaction": "Clc1ccc2c(Br)c(Cl)[nH]c2c1 + hydrogen chloride, Cl → Clc1ccc2c(Br)c[nH]c2c1 + chlorine, ClCl", "type": "reverse of the chlorination of the aromatic ring", "reaction_enthalpy_kcal_per_mol": 26.8, "delta_g_kcal_per_mol": 26.4}
{"reaction": "Clc1ccc2c(Br)c[nH]c2c1Cl + hydrogen chloride, Cl → Clc1ccc2c(Br)c[nH]c2c1 + chlorine, ClCl", "type": "reverse of the chlorination of the aromatic ring", "reaction_enthalpy_kcal_per_mol": 28.3, "delta_g_kcal_per_mol": 27.7}
{"reaction": "Clc1ccc2c(Cl)c[nH]c2c1 + hydrogen bromide, Br → Clc1ccc2c(Br)c[nH]c2c1 + hydrogen chloride, Cl", "type": "reverse of the exchange of bromine for chlorine", "reaction_enthalpy_kcal_per_mol": -1.7, "delta_g_kcal_per_mol": -1.7}
{"reaction": "O=[N+]([O-])c1c(Cl)ccc2c(Br)c[nH]c12 + water, O → Clc1ccc2c(Br)c[nH]c2c1 + nitric acid, O[N+](=O)[O-]", "type": "reverse of the nitration of the aromatic ring with nitric acid", "reaction_enthalpy_kcal_per_mol": 25.3, "delta_g_kcal_per_mol": 23.6}